# Vibrations, computed (isolated molecules, harmonic)

## CCOCC(C)=O, C5H10O2

Harmonic vibrations (cm^-1): 27, 83, 121, 134, 155, 249, 303, 373, 475, 509, 547, 806, 824, 884, 910, 1008, 1073, 1098, 1160, 1177, 1192, 1259, 1271, 1310, 1371, 1398, 1408, 1445, 1466, 1475, 1491, 1493, 1509, 1535, 1779, 2986, 2991, 3022, 3036, 3052, 3053, 3125, 3133, 3137, 3171
Zero-point energy: 91.5 kcal/mol
Entropy at 298.15 K (vibrations below 60 cm^-1 counted as 60): 385.0 J/(mol K)
Rotational constants (GHz): 6.941, 1.226, 1.071

## CCOCC(F)F, C4H8F2O

Harmonic vibrations (cm^-1): 63, 72, 134, 152, 248, 312, 343, 482, 519, 592, 825, 902, 939, 1070, 1112, 1138, 1160, 1177, 1191, 1198, 1270, 1310, 1349, 1400, 1410, 1433, 1483, 1493, 1508, 1511, 1536, 2990, 3004, 3026, 3050, 3053, 3116, 3134, 3140
Zero-point energy: 77.0 kcal/mol
Entropy at 298.15 K (vibrations below 60 cm^-1 counted as 60): 373.0 J/(mol K)
Rotational constants (GHz): 7.290, 1.111, 1.018

## CCOCC(N)=O, C4H9NO2

Harmonic vibrations (cm^-1): 47, 78, 128, 141, 251, 280, 332, 370, 532, 541, 556, 680, 825, 886, 925, 1040, 1068, 1104, 1164, 1173, 1192, 1261, 1311, 1363, 1400, 1414, 1452, 1494, 1498, 1510, 1536, 1612, 1774, 2995, 3014, 3030, 3052, 3057, 3133, 3137, 3607, 3751
Zero-point energy: 85.4 kcal/mol
Entropy at 298.15 K (vibrations below 60 cm^-1 counted as 60): 378.4 J/(mol K)
Rotational constants (GHz): 7.745, 1.225, 1.080